Conformers (calculated, isolated molecules, atoms numbered as in the SMILES, hydrogens last, from a machine-learned potential, ±0.4 kJ/mol)

**CS(=O)(=O)/C=C\[C@@H](C=O)c1ccccc1**

conformer  shape                                                                     ΔE (kJ/mol)
1          C1-S2-C5-C6 92°; C5-C6-C7-C8 168°; C6-C7-C8-O9 8°; C6-C7-C10-C11 -54°     0.0
2          C1-S2-C5-C6 -106°; C5-C6-C7-C8 66°; C6-C7-C8-O9 11°; C6-C7-C10-C11 117°   1.2
3          C1-S2-C5-C6 -106°; C5-C6-C7-C8 133°; C6-C7-C8-O9 -1°; C6-C7-C10-C11 -80°  3.2

**C[S@@](=O)[C@H](C=O)/C=C\Br**

conformer  shape                                                    ΔE (kJ/mol)
1          C1-S2-C4-C5 -164°; S2-C4-C5-O6 -116°; S2-C4-C7-C8 -107°  0.0
2          C1-S2-C4-C5 -64°; S2-C4-C5-O6 96°; S2-C4-C7-C8 -105°     2.3
3          C1-S2-C4-C5 76°; S2-C4-C5-O6 -101°; S2-C4-C7-C8 -92°     5.3
4          C1-S2-C4-C5 70°; S2-C4-C5-O6 3°; S2-C4-C7-C8 106°        9.4
5          C1-S2-C4-C5 77°; S2-C4-C5-O6 -31°; S2-C4-C7-C8 -98°      11.2

**C[S@@](=O)[C@@H](C=O)/C=C/C#N**

conformer  shape                                                  ΔE (kJ/mol)
1          C1-S2-C4-C5 -65°; S2-C4-C5-O6 102°; S2-C4-C7-C8 77°    0.0
2          C1-S2-C4-C5 76°; S2-C4-C5-O6 -86°; S2-C4-C7-C8 83°     5.5
3          C1-S2-C4-C5 179°; S2-C4-C5-O6 -89°; S2-C4-C7-C8 -63°   5.6
4          C1-S2-C4-C5 -60°; S2-C4-C5-O6 105°; S2-C4-C7-C8 -110°  5.6
5          C1-S2-C4-C5 176°; S2-C4-C5-O6 -109°; S2-C4-C7-C8 126°  6.7

**C[S@@](=O)[C@@H](C=O)/C=C\C#N**

conformer  shape                                                  ΔE (kJ/mol)
1          C1-S2-C4-C5 -65°; S2-C4-C5-O6 104°; S2-C4-C7-C8 82°    0.0
2          C1-S2-C4-C5 173°; S2-C4-C5-O6 -106°; S2-C4-C7-C8 110°  3.3
3          C1-S2-C4-C5 170°; S2-C4-C5-O6 -28°; S2-C4-C7-C8 118°   8.3
4          C1-S2-C4-C5 74°; S2-C4-C5-O6 -10°; S2-C4-C7-C8 133°    11.6
5          C1-S2-C4-C5 75°; S2-C4-C5-O6 -37°; S2-C4-C7-C8 -83°    16.1